Bond lengths and angles of CCOc1ccc(S(=O)(=O)N[C@H]2CCCCN2)cn1, computed (isolated molecules, atoms numbered as in the SMILES, hydrogens last):

bond: length (Å)
C1-C2: 1.511
C2-O3: 1.438
O3-C4: 1.338
C4:C5: 1.409
C5:C6: 1.371
C6:C7: 1.402
C7-S8: 1.749
S8=O9: 1.427
S8=O10: 1.433
S8-N11: 1.639
N11-C12: 1.457
C12-C13: 1.519
C13-C14: 1.525
C14-C15: 1.524
C15-C16: 1.519
C16-N17: 1.462
C7:C18: 1.380
C18:N19: 1.342
N19:C4: 1.321
N17-C12: 1.453

angle: value (degrees)
C1-C2-O3: 111.4
C2-O3-C4: 117.7
O3-C4-C5: 115.9
O3-C4-N19: 120.0
C5-C4-N19: 124.1
C4-C5-C6: 118.0
C5-C6-C7: 118.4
C6-C7-S8: 120.2
C6-C7-C18: 119.2
S8-C7-C18: 120.5
C7-S8-O9: 109.2
C7-S8-O10: 106.8
C7-S8-N11: 102.4
O9-S8-O10: 120.7